Bond strengths, computed (isolated molecules, 298.15 K, from a machine-learned potential, ±2 kJ/mol)

**Cc1nc2ccc(S)cc2[nH]1**

bond,radicals formed,bond dissociation enthalpy (kJ/mol)
C-H,Cc1nc2[c]cc(S)cc2[nH]1 + [H],478.6
C-H,Cc1nc2ccc(S)[c]c2[nH]1 + [H],475.6
C-H,Cc1nc2c[c]c(S)cc2[nH]1 + [H],473.6
C-C,[CH3] + Sc1ccc2n[c][nH]c2c1,460.7
N-H,CC1=Nc2ccc(S)cc2[N]1 + [H],396.1
C-H,[CH2]c1nc2ccc(S)cc2[nH]1 + [H],377.0
C-S,Cc1nc2cc[c]cc2[nH]1 + [SH],367.0
S-H,Cc1nc2ccc([S])cc2[nH]1 + [H],326.5

**Cc1nc2ccccc2[nH]1**

bond,radicals formed,bond dissociation enthalpy (kJ/mol)
C-H,Cc1nc2[c]cccc2[nH]1 + [H],478.6
C-H,Cc1nc2ccc[c]c2[nH]1 + [H],474.0
C-H,Cc1nc2cc[c]cc2[nH]1 + [H],473.1
C-H,Cc1nc2c[c]ccc2[nH]1 + [H],472.9
C-C,[CH3] + [c]1nc2ccccc2[nH]1,459.3
N-H,CC1=Nc2ccccc2[N]1 + [H],412.0
C-H,[CH2]c1nc2ccccc2[nH]1 + [H],378.9

**Clc1ccc2nc(Br)[nH]c2c1**

bond,radicals formed,bond dissociation enthalpy (kJ/mol)
C-H,Clc1[c]c2[nH]c(Br)nc2cc1 + [H],483.5
C-H,Clc1c[c]c2nc(Br)[nH]c2c1 + [H],481.6
C-H,Clc1[c]cc2nc(Br)[nH]c2c1 + [H],480.6
N-H,Clc1ccc2c(c1)[N]C(Br)=N2 + [H],407.1
C-Cl,[Cl] + Brc1nc2cc[c]cc2[nH]1,405.1
C-Br,Clc1ccc2n[c][nH]c2c1 + [Br],349.1

**Clc1ccc2nc(C3CC3)[nH]c2c1**

bond,radicals formed,bond dissociation enthalpy (kJ/mol)
C-C,Clc1ccc2n[c][nH]c2c1 + [CH]1CC1,503.0
C-H,Clc1[c]c2[nH]c(C3CC3)nc2cc1 + [H],481.3
C-H,Clc1[c]cc2nc(C3CC3)[nH]c2c1 + [H],479.7
C-H,Clc1c[c]c2nc(C3CC3)[nH]c2c1 + [H],479.7
C-H,Clc1ccc2nc(C3[CH]C3)[nH]c2c1 + [H],456.1
C-H,Clc1ccc2nc([C]3CC3)[nH]c2c1 + [H],420.3
C-Cl,[Cl] + [c]1ccc2nc(C3CC3)[nH]c2c1,406.7
N-H,Clc1ccc2c(c1)[N]C(C1CC1)=N2 + [H],401.3

**Clc1ccc2nc(Cc3ccccc3)[nH]c2c1**

bond,radicals formed,bond dissociation enthalpy (kJ/mol)
C-H,Clc1[c]c2[nH]c(Cc3ccccc3)nc2cc1 + [H],481.7
C-H,Clc1[c]cc2nc(Cc3ccccc3)[nH]c2c1 + [H],479.8
C-H,Clc1c[c]c2nc(Cc3ccccc3)[nH]c2c1 + [H],479.7
C-H,Clc1ccc2nc(Cc3cc[c]cc3)[nH]c2c1 + [H],473.1
C-H,Clc1ccc2nc(Cc3c[c]ccc3)[nH]c2c1 + [H],471.9
C-H,Clc1ccc2nc(Cc3[c]cccc3)[nH]c2c1 + [H],471.3
N-H,Clc1ccc2c(c1)[N]C(Cc1ccccc1)=N2 + [H],413.5
C-C,Clc1ccc2n[c][nH]c2c1 + [CH2]c1ccccc1,411.3
C-Cl,[Cl] + [c]1ccc2nc(Cc3ccccc3)[nH]c2c1,406.6
C-C,[CH2]c1nc2ccc(Cl)cc2[nH]1 + [c]1ccccc1,385.3
C-H,Clc1ccc2nc([CH]c3ccccc3)[nH]c2c1 + [H],347.6

**Clc1nc2ccc(Br)cc2[nH]1**

bond,radicals formed,bond dissociation enthalpy (kJ/mol)
C-H,Clc1nc2ccc(Br)[c]c2[nH]1 + [H],481.3
C-H,Clc1nc2[c]cc(Br)cc2[nH]1 + [H],481.3
C-H,Clc1nc2c[c]c(Br)cc2[nH]1 + [H],478.8
C-Cl,[Cl] + Brc1ccc2n[c][nH]c2c1,412.8
N-H,ClC1=Nc2ccc(Br)cc2[N]1 + [H],406.4
C-Br,Clc1nc2cc[c]cc2[nH]1 + [Br],343.4